Computed electron affinities of radicals (isolated molecules, 298.15 K, machine-learned potential, ±0.5 kcal/mol):

radical	anion	electron affinity (kcal/mol)
O=C=C([S])C[N+](=O)[O-]	O=C=C([S-])C[N+](=O)[O-]	55.4
O=C=C([S])Cc1ccc([N+](=O)[O-])cc1	O=C=C([S-])Cc1ccc([N+](=O)[O-])cc1	54.3